# Computed bond dissociation enthalpies (isolated molecules, 298.15 K, ±2 kJ/mol)

## CC(C)c1cccnc1S(C)(=O)=O

bond	radicals formed	bond dissociation enthalpy (kJ/mol)
C-C	[CH3] + C[CH]c1cccnc1S(C)(=O)=O	323.6
C-C	C[CH]C + CS(=O)(=O)c1[c]cccn1	435.5
C-S	CC(C)c1[c]nccc1 + C[S](=O)=O	315.6
C-S	CC(C)c1cccnc1[S](=O)=O + [CH3]	307.9
C-H	[CH2]C(C)c1cccnc1S(C)(=O)=O + [H]	424.5
C-H	C[C](C)c1cccnc1S(C)(=O)=O + [H]	380.1
C-H	CC(C)c1[c]ccnc1S(C)(=O)=O + [H]	466.9
C-H	CC(C)c1c[c]cnc1S(C)(=O)=O + [H]	474.9
C-H	CC(C)c1cc[c]nc1S(C)(=O)=O + [H]	455.1
C-H	[CH2]S(=O)(=O)c1ncccc1C(C)C + [H]	439.7

## O=S(=O)(Nc1cccc2c1CCOC2)C1CCCN1

bond	radicals formed	bond dissociation enthalpy (kJ/mol)
N-S	O=[S](=O)C1CCCN1 + [NH]c1cccc2c1CCOC2	230.1
C-N	[NH]S(=O)(=O)C1CCCN1 + [c]1cccc2c1CCOC2	437.6
C-S	O=[S](=O)Nc1cccc2c1CCOC2 + [CH]1CCCN1	292.4
N-H	O=S(=O)([N]c1cccc2c1CCOC2)C1CCCN1 + [H]	374.4
C-H	O=S(=O)(Nc1[c]ccc2c1CCOC2)C1CCCN1 + [H]	479.8
C-H	O=S(=O)(Nc1c[c]cc2c1CCOC2)C1CCCN1 + [H]	472.5
C-H	O=S(=O)(Nc1cc[c]c2c1CCOC2)C1CCCN1 + [H]	473.4
C-H	O=S(=O)(Nc1cccc2c1[CH]COC2)C1CCCN1 + [H]	366.8
C-H	O=S(=O)(Nc1cccc2c1C[CH]OC2)C1CCCN1 + [H]	403.9
C-H	O=S(=O)(Nc1cccc2c1CCO[CH]2)C1CCCN1 + [H]	343.2
C-H	O=S(=O)(Nc1cccc2c1CCOC2)[C]1CCCN1 + [H]	374.0
C-H	O=S(=O)(Nc1cccc2c1CCOC2)C1[CH]CCN1 + [H]	403.0
C-H	O=S(=O)(Nc1cccc2c1CCOC2)C1C[CH]CN1 + [H]	415.9
C-H	O=S(=O)(Nc1cccc2c1CCOC2)C1CC[CH]N1 + [H]	388.5
N-H	O=S(=O)(Nc1cccc2c1CCOC2)C1CCC[N]1 + [H]	391.8

## CC(=O)CCC(F)CS(C)(=O)=O

bond	radicals formed	bond dissociation enthalpy (kJ/mol)
C-C	[CH3] + CS(=O)(=O)CC(F)CC[C]=O	358.1
C-C	C[C]=O + [CH2]CC(F)CS(C)(=O)=O	352.3
C-C	[CH2]C(C)=O + [CH2]C(F)CS(C)(=O)=O	360.3
C-C	[CH2]CC(C)=O + CS(=O)(=O)C[CH]F	383.7
C-F	CC(=O)CC[CH]CS(C)(=O)=O + [F]	459.5
C-C	CC(=O)CC[CH]F + [CH2]S(C)(=O)=O	394.8
C-S	[CH2]C(F)CCC(C)=O + C[S](=O)=O	302.4
C-S	CC(=O)CCC(F)C[S](=O)=O + [CH3]	303.7
C-H	[CH2]C(=O)CCC(F)CS(C)(=O)=O + [H]	403.7
C-H	CC(=O)[CH]CC(F)CS(C)(=O)=O + [H]	389.7
C-H	CC(=O)C[CH]C(F)CS(C)(=O)=O + [H]	421.3
C-H	CC(=O)CC[C](F)CS(C)(=O)=O + [H]	409.0
C-H	CC(=O)CCC(F)[CH]S(C)(=O)=O + [H]	422.5
C-H	[CH2]S(=O)(=O)CC(F)CCC(C)=O + [H]	437.4

## O=C(COc1ccccc1)Cc1ccco1

bond	radicals formed	bond dissociation enthalpy (kJ/mol)
C-C	O=[C]Cc1ccco1 + [CH2]Oc1ccccc1	340.9
C-O	[CH2]C(=O)Cc1ccco1 + [O]c1ccccc1	248.1
C-O	[O]CC(=O)Cc1ccco1 + [c]1ccccc1	422.6
C-C	O=[C]COc1ccccc1 + [CH2]c1ccco1	290.0
C-C	[CH2]C(=O)COc1ccccc1 + [c]1ccco1	439.7
C-H	O=C([CH]Oc1ccccc1)Cc1ccco1 + [H]	362.1
C-H	O=C(COc1[c]cccc1)Cc1ccco1 + [H]	472.7
C-H	O=C(COc1c[c]ccc1)Cc1ccco1 + [H]	471.5
C-H	O=C(COc1cc[c]cc1)Cc1ccco1 + [H]	476.0
C-H	O=C([CH]c1ccco1)COc1ccccc1 + [H]	328.4
C-H	O=C(COc1ccccc1)Cc1[c]cco1 + [H]	503.3
C-H	O=C(COc1ccccc1)Cc1c[c]co1 + [H]	501.6
C-H	O=C(COc1ccccc1)Cc1cc[c]o1 + [H]	501.6